Geometry, computed (gas phase, Å, at the energy minimum)

42
C14H27N
H -2.182 -2.921 -0.749
H 1.586 1.522 2.441
H 0.263 3.479 1.719
H -1.520 2.279 0.496
C -0.627 1.735 0.808
C 0.534 2.707 0.998
H 0.002 1.225 -1.128
C -2.203 -0.805 0.575
C 2.415 -1.047 1.947
H -1.374 -3.213 -2.281
H -1.601 -1.541 1.104
H 1.306 -0.722 -0.650
H -1.991 1.155 -2.245
C 0.958 -0.985 1.430
H 0.169 -1.809 -3.150
H 0.330 -0.147 -2.598
H 2.465 -0.745 2.993
C -1.877 -2.455 -1.682
C -0.271 0.662 -0.226
N -0.939 -1.371 -1.447
H -2.780 -2.148 -2.232
H 0.304 -0.564 2.195
C -2.475 0.604 -1.440
H 0.739 3.214 0.049
H -2.454 -0.002 1.264
C 1.004 -0.085 0.184
C 1.781 1.965 1.459
H -1.134 -0.654 -3.456
C -1.469 -0.242 -0.643
H 3.706 -0.626 0.250
C -0.374 -0.965 -2.725
C 2.175 0.868 0.474
H -3.139 -1.274 0.277
H 2.618 2.655 1.590
H -2.975 1.325 -0.794
H 2.524 1.337 -0.451
H -3.249 -0.030 -1.875
H 2.819 -2.057 1.893
H -0.856 1.277 1.773
H 4.002 0.448 1.612
C 3.222 -0.077 1.059
H 0.568 -1.970 1.182

Structure: CN(C)C(C)(C)[C@H]1CCC[C@H]2CCC[C@H]21